**Bonds broken and formed, computed (isolated molecules, 298.15 K, bond dissociation enthalpies in kJ/mol, from a machine-learned potential, ±1.9 kJ/mol)**

CBC1CCC1 + chlorine (ClCl) → hydrogen chloride (Cl) + CBC1CC(Cl)C1
Broken: H-C in CBC1CCC1 414, Cl-Cl in chlorine (ClCl) 242
Formed: H-Cl in hydrogen chloride (Cl) 431, C-Cl in CBC1CC(Cl)C1 363
ΔH = 656 - 794 = -138 kJ/mol

CBCC(N)=O + hydrogen bromide (Br) → bromomethane (CBr) + BCC(N)=O
Broken: C-B in CBCC(N)=O 444, Br-H in hydrogen bromide (Br) 365
Formed: C-Br in bromomethane (CBr) 294, B-H in BCC(N)=O 439
ΔH = 809 - 733 = 76 kJ/mol